## Computed enthalpies of isomers (isolated molecules, 298.15 K, ±0.3 kcal/mol)

### C13H18N4O3

isomer,enthalpy above the lowest of these (kcal/mol)
C[C@@H](C#COc1nnon1)C[C@@H]1CCCC[C@@H]1/C=N\O,3.0
C[C@@H](C#COc1nnon1)C[C@@H]1CCCC[C@H]1/C=N/O,2.1
C[C@@H](C#COc1nnon1)C[C@@H]1CCCC[C@H]1/C=N\O,1.2
C[C@@H](C#COc1nnon1)C[C@@H]1CCCC[C@@H]1/C=N/O,0.0

### C11H18N4O6S2

isomer,enthalpy above the lowest of these (kcal/mol)
CC(=O)NCS(=O)(=O)[C@@](c1nnc[nH]1)([C@H]1CCOC1)S(C)(=O)=O,0.7
CC(=O)NCS(=O)(=O)[C@@](c1nnc[nH]1)([C@@H]1CCOC1)S(C)(=O)=O,0.0

### C2H3Cl2NO2

isomer,enthalpy above the lowest of these (kcal/mol)
O=[N+]([O-])[C@@H](Cl)CCl,49.7
O=C(O)[C@@H](Cl)NCl,0.0